**Computed conformers (gas phase, atoms numbered as in the SMILES, hydrogens last, machine-learned potential, ±0.1 kcal/mol)**

CO[C@@H]1CCC[C@@H]([N+](=O)[O-])O1

conformer  shape                                                                    relative energy (kcal/mol)
1          C1-O2-C3-C4 -173°; C6-C7-N8-O9 94°; O2 on C3 axial; N8 on C7 equatorial  0.00
2          C1-O2-C3-C4 -170°; C6-C7-N8-O9 105°                                      1.89
3          C1-O2-C3-C4 -83°; C6-C7-N8-O9 95°; O2 on C3 axial; N8 on C7 equatorial   3.64
4          C1-O2-C3-C4 -172°; C6-C7-N8-O9 -71°                                      4.06
5          C1-O2-C3-C4 68°; C6-C7-N8-O9 97°                                         6.01

CO[C@@H]1CCCCO1

conformer  shape                                   relative energy (kcal/mol)
1          C1-O2-C3-C4 -175°; O2 on C3 axial       0.00
2          C1-O2-C3-C4 -175°; O2 on C3 equatorial  1.31
3          C1-O2-C3-C4 -81°; O2 on C3 axial        3.73
4          C1-O2-C3-C4 60°; O2 on C3 equatorial    3.75
5          C1-O2-C3-C4 -172°                       3.86

CS(=O)(=O)[C@@H]1CCC[C@@H](Br)O1

conformer  shape                                                     relative energy (kcal/mol)
1          C1-S2-C5-C6 176°; S2 on C5 equatorial; Br10 on C9 axial   0.00
2          C1-S2-C5-C6 71°; S2 on C5 equatorial; Br10 on C9 axial    1.98
3          C1-S2-C5-C6 -177°; S2 on C5 axial; Br10 on C9 equatorial  2.83
4          C1-S2-C5-C6 178°                                          4.20
5          C1-S2-C5-C6 178°                                          6.00

CS(=O)(=O)[C@@H]1CCC[C@@H](C#N)O1

conformer  shape                                                    relative energy (kcal/mol)
1          C1-S2-C5-C6 -175°; S2 on C5 axial; C10 on C9 equatorial  0.00
2          C1-S2-C5-C6 176°; S2 on C5 equatorial; C10 on C9 axial   0.02
3          C1-S2-C5-C6 72°; S2 on C5 equatorial; C10 on C9 axial    1.92
4          C1-S2-C5-C6 180°                                         2.98
5          C1-S2-C5-C6 -71°; S2 on C5 equatorial; C10 on C9 axial   4.38

CS(=O)(=O)[C@@H]1CCC[C@@H](C(=O)O)O1

conformer  shape                                                                                                                             relative energy (kcal/mol)
1          C1-S2-C5-C6 177°; C8-C9-C10-O11 122°; C9-C10-O12-H25 -179°; S2 on C5 equatorial; C10 on C9 axial                                  0.00
2          C1-S2-C5-C6 -176°; C8-C9-C10-O11 -62°; C9-C10-O12-H25 1°; S2 on C5 axial; C10 on C9 equatorial; hydrogen bond O12-H···O13 1.90 Å  0.26
3          C1-S2-C5-C6 -175°; C8-C9-C10-O11 113°; C9-C10-O12-H25 179°; S2 on C5 axial; C10 on C9 equatorial                                  0.41
4          C1-S2-C5-C6 72°; C8-C9-C10-O11 110°; C9-C10-O12-H25 179°; S2 on C5 equatorial; C10 on C9 axial                                    2.41

CS(=O)(=O)[C@@H]1CCC[C@H](C(=O)O)O1

conformer  shape                                                                                                                                  relative energy (kcal/mol)
1          C1-S2-C5-C6 -178°; C8-C9-C10-O11 72°; C9-C10-O12-H25 -3°; S2 on C5 equatorial; C10 on C9 equatorial; hydrogen bond O12-H···O13 1.94 Å  0.00
2          C1-S2-C5-C6 64°; C8-C9-C10-O11 42°; C9-C10-O12-H25 2°; S2 on C5 equatorial; C10 on C9 equatorial; hydrogen bond O12-H···O13 1.95 Å     0.69
3          C1-S2-C5-C6 168°; C8-C9-C10-O11 -118°; C9-C10-O12-H25 180°; S2 on C5 equatorial; C10 on C9 equatorial                                  0.81
4          C1-S2-C5-C6 170°; C8-C9-C10-O11 48°; C9-C10-O12-H25 -180°; S2 on C5 equatorial; C10 on C9 equatorial                                   0.94
5          C1-S2-C5-C6 77°; C8-C9-C10-O11 -103°; C9-C10-O12-H25 -177°; S2 on C5 equatorial; C10 on C9 equatorial                                  1.40